Proton affinities (calculated, isolated molecules, 298.15 K, ±0.5 kcal/mol)

**NCc1ncnc2nccnc12**

ion formed: atom | proton affinity (kcal/mol)
- NCc1[nH+]cnc2nccnc12: N | 224.6
- [NH3+]Cc1ncnc2nccnc12: N | 221.9
- NCc1nc[nH+]c2nccnc12: N | 218.4
- NCc1ncnc2ncc[nH+]c12: N | 217.3
- NCc1ncnc2[nH+]ccnc12: N | 212.4

**C#Cc1cc(C2CC2)cc(F)n1**

- C#Cc1cc(C2CC2)cc(F)[nH+]1: N | 219.5

**CC(=O)NC1CCC=C1CC#N**

- CC(=[OH+])NC1CCC=C1CC#N: O | 217.6
- CC(=O)NC1CCC=C1CC#[NH+]: N | 200.2

**O=C1CC(Br)CCN1CO**

- OCN1CCC(Br)CC1=[OH+]: O | 214.6